**Enthalpies of homolysis (computed, isolated molecules, 298.15 K, machine-learned potential, ±2 kJ/mol)**

CCc1cn[nH]n1

bond: radicals formed; enthalpy of homolysis (kJ/mol)
C-C: methyl radical ([CH3]) + [CH2]c1cn[nH]n1; 335
C-H: C[CH]c1cn[nH]n1 + hydrogen atom ([H]); 374
C-H: [CH2]Cc1cn[nH]n1 + hydrogen atom ([H]); 426
N-H: CCC1=N[N]N=C1 + hydrogen atom ([H]); 453
C-C: ethyl radical ([CH2]C) + [c]1cn[nH]n1; 463
C-H: CCc1[c]n[nH]n1 + hydrogen atom ([H]); 500

CC(C)C1CCN(C(C)(C)C)CC1

C-N: CC(C)C1CC[N]CC1 + tert-butyl radical (C[C](C)C); 317
C-C: C[C](C)N1CCC(C(C)C)CC1 + methyl radical ([CH3]); 338
C-C: isopropyl radical (C[CH]C) + CC(C)(C)N1CC[CH]CC1; 361
C-C: methyl radical ([CH3]) + C[CH]C1CCN(C(C)(C)C)CC1; 366
C-H: CC(C)C1C[CH]N(C(C)(C)C)CC1 + hydrogen atom ([H]); 381
C-H: C[C](C)C1CCN(C(C)(C)C)CC1 + hydrogen atom ([H]); 405
C-H: CC(C)[C]1CCN(C(C)(C)C)CC1 + hydrogen atom ([H]); 408
C-H: CC(C)C1[CH]CN(C(C)(C)C)CC1 + hydrogen atom ([H]); 420
C-H: [CH2]C(C)(C)N1CCC(C(C)C)CC1 + hydrogen atom ([H]); 423
C-H: [CH2]C(C)C1CCN(C(C)(C)C)CC1 + hydrogen atom ([H]); 424

C#CCC(C=C)OC#N

C-O: C#CC[CH]C=C + N#C[O]; 225
C-C: C#C[CH2] + C=C[CH]OC#N; 276
C-H: C#CC[C](C=C)OC#N + hydrogen atom ([H]); 361
C-H: C#C[CH]C(C=C)OC#N + hydrogen atom ([H]); 378
C-C: C#CC[CH]OC#N + vinyl radical ([CH]=C); 431
C-H: C#CCC([C]=C)OC#N + hydrogen atom ([H]); 462
C-O: C#CCC([O])C=C + [C]#N; 462
C-H: [CH]=CC(CC#C)OC#N + hydrogen atom ([H]); 469
C-C: [C]#C + [CH2]C(C=C)OC#N; 524
C-H: [C]#CCC(C=C)OC#N + hydrogen atom ([H]); 560

CC(C)CCC(CO)C(=O)O

C-C: CC(C)CC[CH]C(=O)O + [CH2]O; 337
C-C: [CH2]CC(C)C + O=C(O)[CH]CO; 352
C-C: isopropyl radical (C[CH]C) + [CH2]CC(CO)C(=O)O; 366
C-C: methyl radical ([CH3]) + C[CH]CCC(CO)C(=O)O; 368
C-C: [CH2]C(C)C + [CH2]C(CO)C(=O)O; 374
C-H: CC(C)CC[C](CO)C(=O)O + hydrogen atom ([H]); 383
C-C: CC(C)CC[CH]CO + O=[C]O; 392
C-H: CC(C)CCC([CH]O)C(=O)O + hydrogen atom ([H]); 397
C-H: C[C](C)CCC(CO)C(=O)O + hydrogen atom ([H]); 404
C-O: [CH2]C(CCC(C)C)C(=O)O + hydroxyl radical ([OH]); 404
C-H: CC(C)C[CH]C(CO)C(=O)O + hydrogen atom ([H]); 413
C-H: CC(C)[CH]CC(CO)C(=O)O + hydrogen atom ([H]); 414
C-H: [CH2]C(C)CCC(CO)C(=O)O + hydrogen atom ([H]); 428
O-H: CC(C)CCC(C[O])C(=O)O + hydrogen atom ([H]); 449
C-O: CC(C)CCC([C]=O)CO + hydroxyl radical ([OH]); 460
O-H: CC(C)CCC(CO)C([O])=O + hydrogen atom ([H]); 463

ClN1CCNCC1

Cl-N: chlorine atom ([Cl]) + C1CNCC[N]1; 244
C-H: ClN1C[CH]NCC1 + hydrogen atom ([H]); 392
N-H: ClN1CC[N]CC1 + hydrogen atom ([H]); 399
C-H: ClN1[CH]CNCC1 + hydrogen atom ([H]); 400

CCC(Cl)P(C)C

C-P: CC[CH]Cl + C[P]C; 296
C-P: CCC(Cl)[P]C + methyl radical ([CH3]); 314
C-Cl: CC[CH]P(C)C + chlorine atom ([Cl]); 340
C-C: ethyl radical ([CH2]C) + CP(C)[CH]Cl; 353
C-C: methyl radical ([CH3]) + [CH2]C(Cl)P(C)C; 375
C-H: CC[C](Cl)P(C)C + hydrogen atom ([H]); 391
C-H: C[CH]C(Cl)P(C)C + hydrogen atom ([H]); 408
C-H: [CH2]P(C)C(Cl)CC + hydrogen atom ([H]); 412
C-H: [CH2]CC(Cl)P(C)C + hydrogen atom ([H]); 426

C#CCC1NC1C#CC

C-C: C#C[CH2] + CC#CC1[CH]N1; 356
C-H: C#C[CH]C1NC1C#CC + hydrogen atom ([H]); 365
C-H: C#CCC1NC1C#C[CH2] + hydrogen atom ([H]); 378
N-H: C#CCC1[N]C1C#CC + hydrogen atom ([H]); 403
C-H: C#CCC1N[C]1C#CC + hydrogen atom ([H]); 408
C-H: C#CC[C]1NC1C#CC + hydrogen atom ([H]); 436
C-C: [C]#C + [CH2]C1NC1C#CC; 510
C-C: [C]#CC1NC1CC#C + methyl radical ([CH3]); 520
C-C: C#CCC1[CH]N1 + [C]#CC; 544
C-H: [C]#CCC1NC1C#CC + hydrogen atom ([H]); 558

COc1nscc1C#N

C-O: methyl radical ([CH3]) + N#Cc1csnc1[O]; 301
C-H: [CH2]Oc1nscc1C#N + hydrogen atom ([H]); 417
C-O: methoxy radical (C[O]) + N#Cc1[c]nsc1; 447
C-H: COc1ns[c]c1C#N + hydrogen atom ([H]); 495
C-C: COc1[c]csn1 + [C]#N; 572